# Electron affinities of radicals (calculated, gas phase, 298.15 K, ±1.8 kJ/mol)

| radical | anion | electron affinity (kJ/mol) |
| --- | --- | --- |
| O=C1OC[C]1S | O=C1OC[C-]1S | 203 |
| O=C1OCC1[S] | O=C1OCC1[S-] | 267 |
| O=C1OC[C]1[SiH3] | O=C1OC[C-]1[SiH3] | 239 |
| O=C1OC[C]1c1ccc(C(F)(F)F)cc1 | O=C1OC[C-]1c1ccc(C(F)(F)F)cc1 | 254 |